## Heats of reaction, computed (gas phase, 298.15 K, from a machine-learned potential, ±3 kJ/mol)

| reaction | reaction enthalpy (kJ/mol) |
| --- | --- |
| O=C1CC(B(O)O)N1 + chlorine, ClCl → O=C1CC(Cl)(B(O)O)N1 + hydrogen chloride, Cl | -134 |
| O=C1CC(B(O)O)N1 + chlorine, ClCl → O=C1NC(B(O)O)C1Cl + hydrogen chloride, Cl | -111 |
| O=C1CC(C(=O)O)N1 + methylamine, CN → CNC(=O)C1CC(=O)N1 + water, O | -37 |
| O=C1CC(C(=O)O)N1 + methane, C → CC1CC(=O)N1 + formic acid, O=CO | 25 |
| O=C1CC(C(=O)O)N1 + chlorine, ClCl → O=C1NC(C(=O)O)C1Cl + hydrogen chloride, Cl | -105 |
| O=C1CC(C(=O)O)N1 + chlorine, ClCl → O=C1CC(Cl)(C(=O)O)N1 + hydrogen chloride, Cl | -117 |
| O=C1CC(C(=O)O)N1 + methanol, CO → COC(=O)C1CC(=O)N1 + water, O | -22 |
| O=C1CC(C(=O)O)N1 → O=C1CCN1 + carbon dioxide, O=C=O | -28 |
| O=C1CC(C(F)(F)F)N1 + chlorine, ClCl → O=C1NC(C(F)(F)F)C1Cl + hydrogen chloride, Cl | -103 |
| O=C1CC(C(F)(F)F)N1 + chlorine, ClCl → O=C1CC(Cl)(C(F)(F)F)N1 + hydrogen chloride, Cl | -114 |
| O=C1CC(C(F)(F)F)N1 + methane, C → CC1CC(=O)N1 + fluoroform, FC(F)F | 24 |
| O=C1CC(C2CC2)N1 + chlorine, ClCl → O=C1NC(C2CC2)C1Cl + hydrogen chloride, Cl | -112 |
| O=C1CC(C2CC2)N1 + hydrogen, [H][H] → CCCC1CC(=O)N1 | -151 |
| O=C1CC(C2CC2)N1 + hydrogen, [H][H] → CC(C)C1CC(=O)N1 | -159 |
| O=C1CC(C2CC2)N1 + chlorine, ClCl → O=C1CC(C2(Cl)CC2)N1 + hydrogen chloride, Cl | -124 |
| O=C1CC(C2CCC2)N1 + chlorine, ClCl → O=C1CC(C2(Cl)CCC2)N1 + hydrogen chloride, Cl | -137 |
| O=C1CC(C2CCC2)N1 + hydrogen, [H][H] → CCC(C)C1CC(=O)N1 | -148 |
| O=C1CC(C2CCC2)N1 + chlorine, ClCl → O=C1NC(C2CCC2)C1Cl + hydrogen chloride, Cl | -111 |
| O=C1CC(C2CCC2)N1 + hydrogen, [H][H] → CCCCC1CC(=O)N1 | -142 |
| O=C1CC(C2CO2)N1 + chlorine, ClCl → O=C1CC(Cl)(C2CO2)N1 + hydrogen chloride, Cl | -130 |
| O=C1CC(C2CO2)N1 + water, O → O=C1CC(C(O)CO)N1 | -96 |
| O=C1CC(C2CO2)N1 + chlorine, ClCl → O=C1CC(C2(Cl)CO2)N1 + hydrogen chloride, Cl | -133 |